**Conformers (calculated, isolated molecules, atoms numbered as in the SMILES, hydrogens last, ±0.1 kcal/mol)**

CS[C@H]1OCC[C@@H](OCc2nnns2)[C@H]1C(C)=O

conformer	shape	relative energy (kcal/mol)
1	C1-S2-C3-O4 72°; C6-C7-O8-C9 -114°; C7-O8-C9-C10 73°; O8-C9-C10-N11 -99°; C7-C15-C16-C17 173°; S2 on C3 axial; O8 on C7 axial; C16 on C15 equatorial	0.00
2	C1-S2-C3-O4 78°; C6-C7-O8-C9 -77°; C7-O8-C9-C10 -82°; O8-C9-C10-N11 87°; C7-C15-C16-C17 4°; S2 on C3 axial; O8 on C7 axial; C16 on C15 equatorial	2.24
3	C1-S2-C3-O4 94°; C6-C7-O8-C9 -170°; C7-O8-C9-C10 177°; O8-C9-C10-N11 -152°; C7-C15-C16-C17 -46°; S2 on C3 axial; O8 on C7 axial; C16 on C15 equatorial	2.45
4	C1-S2-C3-O4 179°; C6-C7-O8-C9 -169°; C7-O8-C9-C10 177°; O8-C9-C10-N11 -173°; C7-C15-C16-C17 67°; S2 on C3 equatorial; O8 on C7 equatorial; C16 on C15 axial	2.66
5	C1-S2-C3-O4 63°; C6-C7-O8-C9 -162°; C7-O8-C9-C10 70°; O8-C9-C10-N11 -141°; C7-C15-C16-C17 -131°; S2 on C3 equatorial; O8 on C7 equatorial; C16 on C15 axial	3.17

CS[C@H]1OCC[C@@H](OCc2nnns2)[C@@H]1C(C)=O

conformer	shape	relative energy (kcal/mol)
1	C1-S2-C3-O4 69°; C6-C7-O8-C9 -68°; C7-O8-C9-C10 -65°; O8-C9-C10-N11 135°; C7-C15-C16-C17 124°; S2 on C3 equatorial; O8 on C7 equatorial; C16 on C15 equatorial	0.00
2	C1-S2-C3-O4 -60°; C6-C7-O8-C9 -71°; C7-O8-C9-C10 92°; O8-C9-C10-N11 -143°; C7-C15-C16-C17 123°; S2 on C3 equatorial; O8 on C7 equatorial; C16 on C15 equatorial	1.50
3	C1-S2-C3-O4 -59°; C6-C7-O8-C9 -108°; C7-O8-C9-C10 70°; O8-C9-C10-N11 -100°; C7-C15-C16-C17 130°; S2 on C3 equatorial; O8 on C7 equatorial; C16 on C15 equatorial	1.69
4	C1-S2-C3-O4 70°; C6-C7-O8-C9 -86°; C7-O8-C9-C10 -85°; O8-C9-C10-N11 -93°; C7-C15-C16-C17 121°; S2 on C3 equatorial; O8 on C7 equatorial; C16 on C15 equatorial	2.14